# Calculated isomers of C15H24N6OSi (isolated molecules, 298.15 K, from a machine-learned potential, ±0.3 kcal/mol)

isomer	relative enthalpy (kcal/mol)
C[Si](C)(C)[C@]12CCO[C@H](N)[C@@H](C#Cc3cncnn3)[C@H]1NCN2	0.0
C[Si](C)(C)[C@]12CCO[C@H](N)[C@H](C#Cc3cncnn3)[C@H]1NCN2	0.5
C[Si](C)(C)[C@]12CCO[C@@H](N)[C@H](C#Cc3cncnn3)[C@H]1NCN2	2.1
C[Si](C)(C)[C@]12CCO[C@H](N)[C@H](C#Cc3cncnn3)[C@@H]1NCN2	2.2